Geometry (computed, isolated molecules, Å, at the energy minimum):

45
C11H21BrN6O5S
S 1.298 -1.801 -0.432
H 1.534 -2.620 2.902
C -0.274 -0.956 -0.219
H 0.161 -1.808 3.632
C 2.685 -0.741 1.678
C -1.603 1.178 -0.144
H 3.064 1.367 3.468
H -3.676 2.909 -1.761
H -0.542 -1.137 0.825
N -0.090 0.967 -2.859
H -2.935 -1.436 0.268
H -2.277 2.837 -2.850
H 0.450 1.155 -3.684
H 2.453 0.066 -0.241
O 1.232 -3.012 0.321
O 1.746 1.257 -1.591
C -2.712 2.431 -1.938
C -0.201 0.569 -0.414
O 3.704 0.713 3.172
N -2.872 0.973 -2.068
C -1.311 -1.619 -1.122
C 1.388 -0.634 2.534
C -1.788 2.599 -0.713
Br -4.435 0.897 0.322
N 3.348 0.560 1.796
N 1.033 -1.779 3.135
H -3.464 -1.515 -1.402
H 4.246 0.479 1.327
N 3.448 -1.889 2.105
H 0.427 0.969 0.381
H -3.711 0.694 -2.558
C -2.764 0.408 -0.777
O 0.762 0.410 2.616
C 0.556 0.968 -1.683
H -2.261 3.240 0.025
H -1.282 -2.700 -0.990
H 3.911 -1.673 2.981
O 1.574 -1.822 -1.830
C -2.698 -1.106 -0.743
H -1.713 1.167 0.938
H -1.073 -1.413 -2.165
N 2.435 -0.838 0.245
H 4.139 -2.115 1.402
H -0.834 3.045 -0.983
H -1.078 0.760 -2.908
SMILES: NC(=O)[C@H]1[C@H]2CCN[C@@]2(Br)CC[C@H]1S(=O)(=O)N[C@@](N)(NO)C(N)=O

45
C11H21BrN6O5S
C -0.430 -0.783 0.404
C -1.886 1.334 0.100
H -3.456 -1.071 2.104
N 4.373 -0.156 0.736
H -1.528 -0.244 -1.295
N 2.119 0.126 1.044
C -0.940 0.310 -0.556
N 3.594 0.007 -1.785
H 1.077 1.139 -3.088
O 2.085 -1.675 -1.552
H 2.500 -2.727 0.350
C 2.888 -0.885 -1.078
Br -3.883 1.983 2.078
C -3.995 1.326 -1.136
H -2.873 3.118 -0.626
N 0.278 0.752 -2.616
H 3.588 -0.067 -2.786
H -2.073 -0.124 2.627
H 5.077 -1.920 0.690
O 0.198 0.974 2.279
H 4.417 -0.013 1.742
C -2.674 2.107 -0.971
C -2.570 -0.541 1.754
C -1.637 -1.501 1.019
C 0.156 1.057 -1.300
H -4.846 1.963 -0.889
H -0.087 -0.117 -2.960
H -2.121 2.178 -1.907
N 3.056 -2.143 0.961
C -2.994 0.594 0.846
H -1.294 -2.279 1.698
S 0.677 -0.244 1.719
H 0.176 -1.499 -0.157
C 3.089 -0.805 0.456
H -2.173 -1.980 0.198
O 0.874 -1.391 2.555
H 2.657 -2.176 1.890
H -1.315 1.979 0.757
O 5.413 -1.056 0.391
H 2.064 1.029 0.579
H 4.330 0.507 -1.315
N -3.871 0.215 -0.186
O 0.844 1.917 -0.772
H -4.134 0.937 -2.143
H -4.750 -0.160 0.140
SMILES: NC(=O)[C@H]1[C@@H](S(=O)(=O)N[C@](N)(NO)C(N)=O)CC[C@]2(Br)NCC[C@H]12

45
C11H21BrN6O5S
H 1.288 -2.781 1.033
S 0.166 -1.478 -1.251
H 3.249 0.512 4.217
N 2.445 0.817 3.689
H -0.650 -0.447 -3.804
H -1.928 -1.145 -4.597
H -1.916 -1.150 -0.614
C -3.268 -0.054 -2.736
O -1.330 1.565 0.426
H 0.271 0.767 2.408
H -2.615 1.019 -1.066
H 1.158 -1.461 3.104
H 2.849 -1.860 2.788
C 1.996 -1.290 2.422
N -2.822 -2.427 -2.562
N -1.360 -0.854 -1.414
H 0.809 1.859 -1.846
H -3.989 1.637 -1.928
C 1.571 2.445 2.167
Br 4.007 0.460 1.311
O -3.544 -2.469 -1.323
O 1.022 -0.790 -2.173
C -2.158 -1.134 -2.617
H -0.725 2.641 -1.738
C 1.625 -1.747 1.009
H 2.505 -1.704 0.367
H 2.224 2.849 1.395
C 2.343 2.278 3.497
N -3.244 0.968 -1.855
C -0.255 1.474 -0.154
C 1.165 1.014 1.825
H 0.706 3.097 2.268
O 0.157 -2.909 -1.235
H -0.410 -1.012 0.971
N -1.328 -1.195 -3.784
H -2.087 -3.121 -2.454
H 3.331 2.734 3.430
N 0.030 2.154 -1.284
C 2.271 0.193 2.457
C 0.515 -0.878 0.403
C 0.878 0.619 0.386
H -4.457 -2.523 -1.615
H 1.812 2.715 4.341
H 1.771 0.756 -0.223
O -4.073 -0.144 -3.643
SMILES: NC(=O)[C@H]1[C@@H]2CCN[C@@]2(Br)CC[C@@H]1S(=O)(=O)N[C@@](N)(NO)C(N)=O

35
C10H17BN2O5
H 0.988 1.179 -3.317
C 0.130 0.466 1.771
C 1.446 1.771 -0.069
C 1.308 2.105 -1.547
N 1.100 0.892 -2.351
O 1.121 -1.574 -3.218
H -1.027 0.606 -2.154
O -0.215 -3.207 -0.238
H -2.671 -3.895 -0.465
H 1.734 -0.864 -2.947
C -0.080 -1.202 -2.761
C -0.947 -0.658 1.684
H 1.000 0.678 4.194
H -0.671 1.653 0.209
H -2.084 -0.389 -0.141
H 2.206 2.593 -1.922
C -1.183 -0.926 0.165
C -0.075 0.097 -1.966
O -1.065 -1.872 -2.921
H -1.873 -0.343 2.163
C 0.206 1.011 0.353
O -1.074 2.388 2.550
C -0.248 1.526 2.783
H 1.565 2.693 0.502
H 0.095 2.055 4.720
C 0.024 -0.245 -0.483
O -2.620 -2.963 -0.248
B -1.358 -2.456 -0.159
H 0.911 -0.878 -0.347
H -0.344 -4.124 -0.482
H 2.335 1.154 0.088
H 0.471 2.806 -1.667
H -0.594 -1.550 2.202
N 0.392 1.444 3.981
H 1.095 0.026 2.038
SMILES: NC(=O)[C@H]1C[C@H](B(O)O)[C@@H]2[C@@H]1CCN[C@H]2C(=O)O

30
C9H14BrN3O3
H -2.742 -1.079 -1.885
H -0.871 1.144 -1.542
C 0.565 -0.834 -0.678
C -2.825 0.712 -0.903
C 1.340 -2.160 -0.699
N 0.682 -0.811 1.873
N -0.862 -0.764 -0.741
H 0.958 -0.192 -1.471
C 2.389 -1.487 0.226
O -0.006 -1.826 1.853
H 2.362 1.284 1.494
Br 0.687 3.384 -0.693
C -0.930 1.413 0.584
H -1.626 2.247 0.656
H 3.215 -1.043 -0.326
H 0.512 2.577 1.611
H 2.777 -2.070 1.056
H -1.254 -1.287 0.037
H 0.807 -2.953 -0.186
H 1.680 -2.505 -1.671
N -3.345 -0.340 -1.573
H -1.118 0.793 1.465
C 1.353 -0.390 0.593
O -3.484 1.664 -0.533
H -4.317 -0.316 -1.819
C -1.310 0.631 -0.679
H 2.292 1.267 -0.257
C 0.482 2.001 0.692
C 1.716 1.069 0.646
O 0.872 -0.133 2.869
SMILES: NC(=O)[C@H]1C[C@H](Br)C[C@]2([N+](=O)[O-])CC[C@H]2N1

30
C9H14BrN3O3
C -2.441 -1.176 0.750
Br 2.580 -2.989 -0.596
C 0.016 -2.142 0.236
H -2.758 -1.972 0.079
H -2.865 -1.343 1.736
H -2.748 0.996 0.883
N -0.452 -0.493 2.040
H 0.897 -1.578 -1.659
C 1.779 -0.259 -0.221
H -3.345 0.345 -0.662
C -2.605 0.233 0.125
H -1.113 -0.339 -1.312
H 2.806 -0.210 -0.576
O 0.221 -1.207 2.760
C -0.896 -1.023 0.688
C -1.140 0.138 -0.328
H 0.395 -2.682 1.099
C 1.184 -1.614 -0.610
H -0.560 -2.847 -0.363
N 1.297 3.344 -0.918
H 1.833 4.187 -1.008
H -0.201 1.664 0.567
H 0.297 3.352 -0.995
C 1.960 2.165 -0.878
H 0.921 0.678 -1.937
H 1.824 -0.142 0.864
O 3.171 2.077 -0.875
N -0.276 1.279 -0.369
C 1.052 0.929 -0.877
O -0.835 0.630 2.356
SMILES: NC(=O)[C@H]1C[C@@H](Br)C[C@]2([N+](=O)[O-])CC[C@H]2N1